Computed reaction enthalpies from bond strengths (isolated molecules, 298.15 K, bond dissociation enthalpies in kcal/mol, machine-learned potential, ±0.5 kcal/mol):

COCC(=O)CC(C)C + O (water) → CC(C)CC(=O)COO + C (methane): ΔH 51.8 kcal/mol
  broken: O-C in COCC(=O)CC(C)C 82.7, O-H in O (water) 118.6
  formed: O-O in CC(C)CC(=O)COO 44.8, C-H in C (methane) 104.7

COCC(=O)CCN + ClCl (chlorine) → NCCCl + COCC(=O)Cl: ΔH -26.6 kcal/mol
  broken: C-C in COCC(=O)CCN 85.6, Cl-Cl in ClCl (chlorine) 57.8
  formed: C-Cl in NCCCl 86.0, C-Cl in COCC(=O)Cl 84.0